Distorted molecules, calculated positions (Å) and forces (eV/Å, ±0.009). Atoms in the order of the SMILES, hydrogens last

C=CCC(=C)CO/C=C/CC#N

Energy above the relaxed shape: 7.277 eV

25
positions, forces
C 2.817 -0.855 -0.486 3.472 5.099 2.673
C 3.030 0.396 0.381 -5.872 -9.546 0.946
C 2.087 0.294 1.690 -4.684 -1.894 -6.309
C 0.749 1.193 1.463 7.041 5.379 8.089
C 0.714 2.436 2.291 -4.178 -4.546 -5.227
C -0.105 0.987 0.456 -4.443 -1.280 -7.762
O -0.646 -0.315 0.615 0.875 -1.533 2.866
C -1.492 -0.946 -0.121 -2.158 7.601 -7.419
C -2.113 -0.404 -1.322 10.747 7.477 9.374
C -2.793 -0.874 -2.316 -7.103 -6.707 -2.830
C -3.183 -2.328 -1.708 -1.249 -1.051 -2.119
N -3.646 -3.395 -1.510 1.083 1.981 0.033
H 3.681 -0.829 -1.160 -0.913 -0.656 -0.796
H 2.413 -1.824 -0.141 0.072 1.063 0.022
H 3.340 1.324 0.177 1.745 3.007 -1.353
H 1.610 -0.766 1.844 1.549 1.727 -0.368
H 2.549 0.613 2.483 2.401 1.716 4.512
H 1.415 2.586 3.028 1.247 0.617 1.451
H -0.296 2.985 2.135 2.206 -0.404 0.696
H -0.980 1.685 0.379 0.909 -0.180 0.139
H 0.377 0.895 -0.655 -0.590 0.770 2.338
H -1.746 -1.861 -0.080 -0.942 -6.820 2.258
H -1.519 0.642 -1.549 -1.888 -2.046 0.388
H -2.318 -1.033 -3.272 -0.214 0.223 -0.368
H -3.841 -0.462 -2.277 0.889 0.000 -1.234

C#CCC(O)(C#N)CC#C

Energy above the relaxed shape: 2.070 eV

17
positions, forces
C -2.463 -0.175 2.298 1.347 -0.117 -1.916
C -1.822 -0.170 1.260 -0.387 0.120 0.128
C -1.095 -0.120 -0.039 3.017 7.072 4.233
C 0.396 -0.416 0.110 -0.981 -1.061 5.774
O 0.499 -1.690 0.825 0.684 0.434 -1.115
C 1.062 0.633 1.061 -2.956 -4.188 -4.412
N 1.510 1.347 1.795 2.066 3.216 3.261
C 1.144 -0.532 -1.102 0.051 -4.917 -2.245
C 1.103 0.629 -1.826 0.420 10.288 -6.460
C 1.111 1.760 -2.499 0.000 -10.299 6.044
H -2.952 -0.222 3.217 -0.457 0.016 0.727
H -1.016 1.021 -0.405 -0.954 -2.349 0.561
H -1.479 -0.678 -0.717 -2.580 -3.627 -4.393
H -0.115 -1.719 1.564 -0.113 0.387 -0.022
H 2.150 -0.900 -0.921 0.207 0.169 0.227
H 0.670 -1.406 -1.765 0.745 1.615 1.420
H 1.082 2.627 -2.971 -0.109 3.240 -1.812